Calculated positions (Å), molecules relaxed and distorted. Atoms in the order of the SMILES, hydrogens last

O=C[C@@H]1CCC=C[C@H]1C(F)F:

Relaxed:
atom x y z
O1 -2.842 -0.438 -0.796
C2 -2.016 0.421 -0.996
C3 -0.639 0.452 -0.391
C4 0.398 0.435 -1.521
C5 1.797 0.655 -0.962
C6 2.046 -0.211 0.237
C7 1.076 -0.824 0.917
C8 -0.386 -0.690 0.587
C9 -1.204 -0.507 1.850
F10 -0.822 0.626 2.504
F11 -0.984 -1.545 2.700
H12 -2.236 1.257 -1.686
H13 -0.541 1.411 0.132
H14 0.352 -0.535 -2.021
H15 0.158 1.198 -2.263
H16 2.541 0.445 -1.731
H17 1.930 1.706 -0.687
H18 3.072 -0.341 0.556
H19 1.326 -1.447 1.764
H20 -0.755 -1.620 0.144
H21 -2.273 -0.445 1.663

9880 meV higher:
atom x y z
O1 -2.762 -0.344 -0.809
C2 -2.037 0.471 -0.967
C3 -0.558 0.472 -0.390
C4 0.414 0.402 -1.471
C5 1.986 0.785 -0.922
C6 1.960 -0.102 0.051
C7 1.002 -0.741 0.927
C8 -0.513 -0.696 0.541
C9 -1.106 -0.553 1.868
F10 -0.781 0.622 2.543
F11 -0.935 -1.355 2.869
H12 -2.351 1.240 -1.861
H13 -0.630 1.460 -0.026
H14 0.260 -0.670 -1.994
H15 0.088 1.246 -2.044
H16 2.626 0.394 -1.726
H17 1.897 1.511 -0.779
H18 3.069 -0.389 0.533
H19 1.409 -1.435 1.799
H20 -0.613 -1.502 -0.147
H21 -2.339 -0.391 1.634

C#CC/C=C\[C@@H]1C[C@@H]1CC#C:

Relaxed:
atom x y z
C1 -3.714 -0.527 1.552
C2 -2.877 0.074 0.930
C3 -1.870 0.794 0.149
C4 -1.408 0.007 -1.050
C5 -0.176 0.087 -1.560
C6 0.891 0.973 -1.027
C7 2.318 0.765 -1.459
C8 1.919 0.436 -0.054
C9 1.844 -1.004 0.395
C10 0.877 -1.183 1.479
C11 0.061 -1.291 2.360
H12 -4.454 -1.055 2.101
H13 -2.298 1.747 -0.172
H14 -1.018 1.022 0.791
H15 -2.135 -0.647 -1.513
H16 0.062 -0.520 -2.425
H17 0.596 1.999 -0.852
H18 2.938 1.630 -1.633
H19 2.501 -0.069 -2.125
H20 2.237 1.128 0.716
H21 1.552 -1.637 -0.445
H22 2.828 -1.342 0.724
H23 -0.674 -1.392 3.118

269 meV higher:
atom x y z
C1 -3.723 -0.529 1.540
C2 -2.902 0.085 0.918
C3 -1.891 0.785 0.121
C4 -1.392 -0.005 -1.051
C5 -0.165 0.085 -1.598
C6 0.894 0.957 -1.057
C7 2.337 0.774 -1.450
C8 1.922 0.441 -0.015
C9 1.821 -1.000 0.417
C10 0.860 -1.187 1.504
C11 0.055 -1.300 2.354
H12 -4.463 -1.058 2.053
H13 -2.301 1.773 -0.173
H14 -1.039 0.992 0.819
H15 -2.170 -0.645 -1.485
H16 0.096 -0.525 -2.418
H17 0.599 1.990 -0.870
H18 2.946 1.610 -1.623
H19 2.533 -0.048 -2.090
H20 2.226 1.180 0.692
H21 1.531 -1.617 -0.413
H22 2.845 -1.322 0.729
H23 -0.670 -1.401 3.068